# Computed bonds broken and formed (isolated molecules, 298.15 K, bond dissociation enthalpies in kJ/mol, machine-learned potential, ±3 kJ/mol)

NC(=O)CC(=O)Nc1cccc(N)c1 + S (hydrogen sulfide) → NS + Nc1cccc(NC(=O)CC=O)c1
Broken: N-C in NC(=O)CC(=O)Nc1cccc(N)c1 425, S-H in S (hydrogen sulfide) 380
Formed: N-S in NS 279, C-H in Nc1cccc(NC(=O)CC=O)c1 378
ΔH = 805 - 657 = 148 kJ/mol